# Computed bond strengths of N#CCC(=O)OCC1CC1 (isolated molecules, 298.15 K, ±2 kJ/mol)

bond: radicals formed, bond dissociation enthalpy (kJ/mol)
C-C: [C]#N + [CH2]C(=O)OCC1CC1, 474
C-C: [CH2]C#N + O=[C]OCC1CC1, 346
C-O: N#CC[C]=O + [O]CC1CC1, 423
C-O: N#CCC([O])=O + [CH2]C1CC1, 376
C-C: [CH2]OC(=O)CC#N + [CH]1CC1, 419
C-H: N#C[CH]C(=O)OCC1CC1 + [H], 380
C-H: N#CCC(=O)O[CH]C1CC1 + [H], 404
C-H: N#CCC(=O)OC[C]1CC1 + [H], 451
C-H: N#CCC(=O)OCC1[CH]C1 + [H], 456